Conformers (calculated, isolated molecules, atoms numbered as in the SMILES, hydrogens last, from a machine-learned potential, ±0.004 eV)

C=CC[C@@H]1O[C@H]1[N+](=O)[O-]:

| conformer | shape | energy above the lowest (eV) |
| --- | --- | --- |
| 1 | C1-C2-C3-C4 118°; C2-C3-C4-O5 40°; O5-C6-N7-O8 27° | 0.000 |
| 2 | C1-C2-C3-C4 -118°; C2-C3-C4-O5 -74°; O5-C6-N7-O8 29° | 0.010 |
| 3 | C1-C2-C3-C4 116°; C2-C3-C4-O5 159°; O5-C6-N7-O8 27° | 0.011 |
| 4 | C1-C2-C3-C4 -8°; C2-C3-C4-O5 158°; O5-C6-N7-O8 28° | 0.018 |
| 5 | C1-C2-C3-C4 118°; C2-C3-C4-O5 -80°; O5-C6-N7-O8 28° | 0.028 |

C=CC[C@@H]1O[C@@H]1[SiH3]:

| conformer | shape | energy above the lowest (eV) |
| --- | --- | --- |
| 1 | C1-C2-C3-C4 116°; C2-C3-C4-O5 156° | 0.000 |
| 2 | C1-C2-C3-C4 -119°; C2-C3-C4-O5 157° | 0.002 |
| 3 | C1-C2-C3-C4 -121°; C2-C3-C4-O5 -75° | 0.006 |
| 4 | C1-C2-C3-C4 11°; C2-C3-C4-O5 -78° | 0.024 |

C=CC[C@@H]1O[C@@H]1c1ccc(C)cc1:

| conformer | shape | energy above the lowest (eV) |
| --- | --- | --- |
| 1 | C1-C2-C3-C4 114°; C2-C3-C4-O5 158°; O5-C6-C7-C8 2° | 0.000 |
| 2 | C1-C2-C3-C4 -111°; C2-C3-C4-O5 166°; O5-C6-C7-C8 -177° | 0.007 |
| 3 | C1-C2-C3-C4 -120°; C2-C3-C4-O5 -71°; O5-C6-C7-C8 0° | 0.013 |
| 4 | C1-C2-C3-C4 -10°; C2-C3-C4-O5 163°; O5-C6-C7-C8 -178° | 0.020 |
| 5 | C1-C2-C3-C4 11°; C2-C3-C4-O5 -76°; O5-C6-C7-C8 -1° | 0.026 |